# Effects of one substituent (computed, isolated molecules, 298.15 K, ±2 kJ/mol)

## Bond dissociation enthalpy

substituent	molecule	product	bond dissociation enthalpy (kJ/mol)
vinyl	C=CCSCCl	C=C[CH]SCCl + [H]	353.0
ethynyl	C#CCSCCl	C#C[CH]SCCl + [H]	355.0
formyl	O=CCSCCl	O=C[CH]SCCl + [H]	357.3
acetyl	CC(=O)CSCCl	CC(=O)[CH]SCCl + [H]	363.4
cyano	N#CCSCCl	N#C[CH]SCCl + [H]	365.5
dimethylamino	CN(C)CSCCl	CN(C)[CH]SCCl + [H]	374.5
carbamoyl	NC(=O)CSCCl	NC(=O)[CH]SCCl + [H]	377.5
acetamido	CC(=O)NCSCCl	CC(=O)N[CH]SCCl + [H]	380.8
mercapto	SCSCCl	S[CH]SCCl + [H]	383.9
cyclopropyl	ClCSCC1CC1	ClCS[CH]C1CC1 + [H]	392.5
methoxy	COCSCCl	CO[CH]SCCl + [H]	393.4
aminomethyl	NCCSCCl	NC[CH]SCCl + [H]	393.5
methyl	CCSCCl	C[CH]SCCl + [H]	393.5
chloro	ClCSCCl	Cl[CH]SCCl + [H]	393.6
bromo	ClCSCBr	ClCS[CH]Br + [H]	396.5
hydroxymethyl	OCCSCCl	OC[CH]SCCl + [H]	397.4
H	CSCCl	[CH2]SCCl + [H]	398.6
acetoxy	CC(=O)OCSCCl	CC(=O)O[CH]SCCl + [H]	401.2
trifluoromethyl	FC(F)(F)CSCCl	FC(F)(F)[CH]SCCl + [H]	403.3
fluoro	FCSCCl	F[CH]SCCl + [H]	407.0

substituent	molecule	product	bond dissociation enthalpy (kJ/mol)
H	methylthiobenzene, CSc1ccccc1	CSc1c[c]ccc1 + [H]	466.4
isopropyl	CSc1ccc(C(C)C)cc1	CSc1c[c]c(C(C)C)cc1 + [H]	466.8
methylthio	CSc1ccc(SC)cc1	CSc1[c]cc(SC)cc1 + [H]	468.5
aminomethyl	CSc1ccc(CN)cc1	CSc1c[c]c(CN)cc1 + [H]	469.6
methyl	CSc1ccc(C)cc1	CSc1c[c]c(C)cc1 + [H]	469.9
phenyl	CSc1ccc(-c2ccccc2)cc1	CSc1c[c]c(-c2ccccc2)cc1 + [H]	469.9
4-aminophenyl	CSc1ccc(-c2ccc(N)cc2)cc1	CSc1c[c]c(-c2ccc(N)cc2)cc1 + [H]	470.0
benzyl	CSc1ccc(Cc2ccccc2)cc1	CSc1c[c]c(Cc2ccccc2)cc1 + [H]	470.3
oxiranyl	CSc1ccc(C2CO2)cc1	CSc1c[c]c(C2CO2)cc1 + [H]	475.0
methoxycarbonyl	COC(=O)c1ccc(SC)cc1	COC(=O)c1[c]cc(SC)cc1 + [H]	475.5
ethynyl	C#Cc1ccc(SC)cc1	C#Cc1[c]cc(SC)cc1 + [H]	475.8
chloro	CSc1ccc(Cl)cc1	CSc1c[c]c(Cl)cc1 + [H]	478.0
methylsulfonyl	CSc1ccc(S(C)(=O)=O)cc1	CSc1c[c]c(S(C)(=O)=O)cc1 + [H]	478.1
cyano	CSc1ccc(C#N)cc1	CSc1c[c]c(C#N)cc1 + [H]	478.8
nitro	CSc1ccc([N+](=O)[O-])cc1	CSc1c[c]c([N+](=O)[O-])cc1 + [H]	482.7

## Proton affinity

substituent	molecule	product	proton affinity (kJ/mol)
cyano	N#Cc1ccc(O)nn1	N#Cc1ccc(O)n[nH+]1	854.6
trifluoromethyl	Oc1ccc(C(F)(F)F)nn1	Oc1ccc(C(F)(F)F)[nH+]n1	872.0
fluoro	Oc1ccc(F)nn1	Oc1ccc(F)[nH+]n1	874.3
methylsulfonyl	CS(=O)(=O)c1ccc(O)nn1	CS(=O)(=O)c1ccc(O)n[nH+]1	883.5
formyl	O=Cc1ccc(O)nn1	O=Cc1ccc(O)n[nH+]1	885.6
chloro	Oc1ccc(Cl)nn1	Oc1ccc(Cl)[nH+]n1	892.1
carbamoyl	NC(=O)c1ccc(O)nn1	NC(=O)c1ccc(O)n[nH+]1	896.6
H	Oc1cccnn1	Oc1ccc[nH+]n1	912.4
ethynyl	C#Cc1ccc(O)nn1	C#Cc1ccc(O)n[nH+]1	917.3
methoxy	COc1ccc(O)nn1	COc1ccc(O)n[nH+]1	921.5
methylthio	CSc1ccc(O)nn1	CSc1ccc(O)n[nH+]1	929.7
vinyl	C=Cc1ccc(O)nn1	C=Cc1ccc(O)n[nH+]1	932.5
methyl	Cc1ccc(O)nn1	Cc1ccc(O)n[nH+]1	934.6
hydroxymethyl	OCc1ccc(O)nn1	OCc1ccc(O)n[nH+]1	939.3
ethyl	CCc1ccc(O)nn1	CCc1ccc(O)n[nH+]1	939.8
amino	Nc1ccc(O)nn1	Nc1ccc(O)n[nH+]1	944.2
isopropyl	CC(C)c1ccc(O)nn1	CC(C)c1ccc(O)n[nH+]1	945.0
phenyl	Oc1ccc(-c2ccccc2)nn1	Oc1ccc(-c2ccccc2)[nH+]n1	946.3
benzyl	Oc1ccc(Cc2ccccc2)nn1	Oc1ccc(Cc2ccccc2)[nH+]n1	956.5
aminomethyl	NCc1ccc(O)nn1	NCc1ccc(O)n[nH+]1	963.5